# Proton affinities, calculated (gas phase, 298.15 K, ±0.5 kcal/mol)

## O=CC=CCC=O

ion formed: atom | proton affinity (kcal/mol)
- O=CCC=CC=[OH+]: O | 196.4

## CC(=O)CC(=O)OC(=O)C[N+](=O)[O-]

- CC(=[OH+])CC(=O)OC(=O)C[N+](=O)[O-]: O | 198.5
- CC(=O)CC(=[OH+])OC(=O)C[N+](=O)[O-]: O | 198.5
- CC(=O)CC(=O)OC(=[OH+])C[N+](=O)[O-]: O | 193.8

## CN=C(Cl)C[N+](=O)[O-]

- C[NH+]=C(Cl)C[N+](=O)[O-]: N | 206.3

## OB(O)c1ncsn1

- OB(O)c1nsc[nH+]1: N | 211.7
- OB(O)c1ncs[nH+]1: N | 207.2

## CS(=O)(=O)CC(=C=O)C(F)(F)F

- CS(=O)(=[OH+])CC(=C=O)C(F)(F)F: O | 189.0

## C#CC(O)Cl

- C#CC([OH2+])Cl: O | 171.8